Vibrations, computed (isolated molecules, harmonic):

CC(C)[C@H]1CC[C@@H](O[C@H](c2ccno2)C(C)(C)C)C1, C16H27NO2:

Harmonic vibrations (cm^-1): 21, 35, 48, 56, 59, 78, 101, 128, 160, 207, 215, 219, 230, 255, 260, 266, 270, 290, 293, 310, 320, 348, 365, 387, 408, 424, 450, 511, 530, 557, 594, 640, 691, 724, 778, 795, 801, 819, 853, 878, 891, 911, 913, 922, 931, 933, 946, 956, 957, 966, 968, 976, 999, 1014, 1020, 1032, 1043, 1053, 1055, 1068, 1080, 1114, 1132, 1183, 1186, 1202, 1208, 1219, 1228, 1244, 1252, 1270, 1288, 1297, 1312, 1325, 1341, 1344, 1346, 1350, 1361, 1378, 1390, 1396, 1399, 1404, 1408, 1416, 1426, 1430, 1479, 1483, 1486, 1489, 1491, 1495, 1502, 1505, 1508, 1512, 1513, 1514, 1517, 1527, 1632, 3000, 3006, 3024, 3027, 3027, 3031, 3032, 3036, 3036, 3044, 3063, 3066, 3096, 3099, 3099, 3103, 3106, 3107, 3108, 3109, 3115, 3115, 3122, 3124, 3126, 3250, 3287
Zero-point energy: 257.1 kcal/mol
Entropy at 298.15 K (vibrations below 60 cm^-1 counted as 60): 606.5 J/(mol K)
Rotational constants (GHz): 0.638, 0.231, 0.205

CC(C)[C@H]1CC[C@@H](O[C@@H](c2ccno2)C(C)(C)C)C1, C16H27NO2:

Harmonic vibrations (cm^-1): 16, 33, 42, 53, 60, 70, 85, 116, 128, 170, 199, 216, 234, 244, 252, 261, 268, 287, 307, 314, 333, 339, 366, 392, 403, 409, 456, 470, 499, 547, 596, 635, 640, 702, 783, 799, 800, 820, 839, 896, 909, 911, 914, 931, 931, 947, 956, 957, 958, 966, 972, 992, 994, 1020, 1023, 1041, 1044, 1056, 1073, 1092, 1106, 1147, 1159, 1171, 1201, 1202, 1217, 1220, 1238, 1250, 1267, 1270, 1279, 1293, 1304, 1310, 1339, 1343, 1344, 1356, 1358, 1370, 1397, 1400, 1401, 1405, 1405, 1420, 1422, 1432, 1484, 1490, 1492, 1494, 1495, 1497, 1501, 1508, 1512, 1513, 1514, 1517, 1520, 1528, 1632, 2989, 2992, 3005, 3005, 3024, 3026, 3028, 3029, 3030, 3038, 3047, 3060, 3094, 3097, 3099, 3102, 3102, 3106, 3109, 3114, 3114, 3116, 3117, 3125, 3128, 3250, 3287
Zero-point energy: 256.9 kcal/mol
Entropy at 298.15 K (vibrations below 60 cm^-1 counted as 60): 616.5 J/(mol K)
Rotational constants (GHz): 0.577, 0.200, 0.180

CC(C)/C=C/C(=O)OCF, C7H11FO2:

Harmonic vibrations (cm^-1): 32, 56, 85, 104, 121, 170, 227, 248, 264, 314, 379, 401, 410, 498, 588, 717, 740, 856, 881, 936, 940, 964, 978, 1015, 1077, 1097, 1134, 1161, 1191, 1197, 1220, 1291, 1321, 1327, 1348, 1386, 1402, 1421, 1463, 1495, 1497, 1509, 1518, 1520, 1708, 1804, 3033, 3034, 3042, 3107, 3108, 3113, 3121, 3123, 3142, 3182, 3198
Zero-point energy: 109.0 kcal/mol
Entropy at 298.15 K (vibrations below 60 cm^-1 counted as 60): 441.5 J/(mol K)
Rotational constants (GHz): 3.841, 0.461, 0.452